Calculated conformers (isolated molecules, atoms numbered as in the SMILES, hydrogens last, machine-learned potential, ±0.004 eV):

O=C(Nc1ccc2c3c(ncc2c1)CC3)Nc1ccc[nH]1:

conformer,shape,ΔE (eV)
1,O1-C2-N3-C4 -178°; C2-N3-C4-C5 128°; O1-C2-N16-C17 -1°; C2-N16-C17-C18 179°; hydrogen bond N21-H···O1 2.03 Å,0.000
2,O1-C2-N3-C4 178°; C2-N3-C4-C5 62°; O1-C2-N16-C17 2°; C2-N16-C17-C18 -179°; hydrogen bond N21-H···O1 2.02 Å,0.006
3,O1-C2-N3-C4 0°; C2-N3-C4-C5 -180°; O1-C2-N16-C17 0°; C2-N16-C17-C18 179°; hydrogen bond N21-H···O1 2.03 Å,0.020
4,O1-C2-N3-C4 2°; C2-N3-C4-C5 166°; O1-C2-N16-C17 -2°; C2-N16-C17-C18 -179°; hydrogen bond N21-H···O1 2.03 Å,0.023
5,O1-C2-N3-C4 0°; C2-N3-C4-C5 0°; O1-C2-N16-C17 0°; C2-N16-C17-C18 179°; hydrogen bond N21-H···O1 2.02 Å,0.038

O=C(Nc1ccc2cccc(F)c2c1)c1scnc1OC(F)F:

conformer,shape,ΔE (eV)
1,O1-C2-N3-C4 0°; C2-N3-C4-C5 -178°; O1-C2-C15-S16 1°; N18-C19-O20-C21 10°; C19-O20-C21-F22 79°,0.000
2,O1-C2-N3-C4 0°; C2-N3-C4-C5 1°; O1-C2-C15-S16 0°; N18-C19-O20-C21 13°; C19-O20-C21-F22 76°,0.008
3,O1-C2-N3-C4 1°; C2-N3-C4-C5 179°; O1-C2-C15-S16 -1°; N18-C19-O20-C21 2°; C19-O20-C21-F22 59°,0.155
4,O1-C2-N3-C4 1°; C2-N3-C4-C5 -178°; O1-C2-C15-S16 1°; N18-C19-O20-C21 -16°; C19-O20-C21-F22 68°,0.156
5,O1-C2-N3-C4 -158°; C2-N3-C4-C5 -144°; O1-C2-C15-S16 29°; N18-C19-O20-C21 4°; C19-O20-C21-F22 160°,0.259

O=C(Nc1ccc2ccccc2c1)[C@@H]1CO[C@@H]2CCO[C@H]2C1:

conformer,shape,ΔE (eV)
1,O1-C2-N3-C4 -2°; C2-N3-C4-C5 -178°; O1-C2-C14-C15 76°,0.000
2,O1-C2-N3-C4 -3°; C2-N3-C4-C5 -174°; O1-C2-C14-C15 81°,0.002
3,O1-C2-N3-C4 -1°; C2-N3-C4-C5 4°; O1-C2-C14-C15 75°,0.029
4,O1-C2-N3-C4 3°; C2-N3-C4-C5 176°; O1-C2-C14-C15 10°,0.032
5,O1-C2-N3-C4 4°; C2-N3-C4-C5 -13°; O1-C2-C14-C15 28°,0.055

O=C(Nc1ccc2ccccc2c1)[C@@H]1CO[C@H]2CCO[C@@H]2C1:

conformer,shape,ΔE (eV)
1,O1-C2-N3-C4 0°; C2-N3-C4-C5 180°; O1-C2-C14-C15 62°; C2 on C14 equatorial; C18 on C17 equatorial; O20 on C21 equatorial,0.000
2,O1-C2-N3-C4 2°; C2-N3-C4-C5 175°; O1-C2-C14-C15 43°; C2 on C14 equatorial; C18 on C17 equatorial; O20 on C21 equatorial,0.005
3,O1-C2-N3-C4 2°; C2-N3-C4-C5 -4°; O1-C2-C14-C15 56°; C2 on C14 equatorial; C18 on C17 equatorial; O20 on C21 equatorial,0.029
4,O1-C2-N3-C4 -1°; C2-N3-C4-C5 2°; O1-C2-C14-C15 67°; C2 on C14 equatorial; C18 on C17 equatorial; O20 on C21 equatorial,0.029
5,O1-C2-N3-C4 5°; C2-N3-C4-C5 -14°; O1-C2-C14-C15 39°; C2 on C14 equatorial; C18 on C17 equatorial; O20 on C21 equatorial,0.037

O=C(Nc1ccc2ccccc2c1)c1cc2cnnnc2cn1:

conformer,shape,ΔE (eV)
1,O1-C2-N3-C4 0°; C2-N3-C4-C5 180°; O1-C2-C14-C15 0°; hydrogen bond N3-H···N23 2.13 Å,0.000
2,O1-C2-N3-C4 0°; C2-N3-C4-C5 3°; O1-C2-C14-C15 -1°; hydrogen bond N3-H···N23 2.10 Å,0.029

O=C(Nc1ccc2ccccc2c1)c1cccc(OC(F)(F)F)c1:

conformer,shape,ΔE (eV)
1,O1-C2-N3-C4 -2°; C2-N3-C4-C5 174°; O1-C2-C14-C15 -26°; C17-C18-O19-C20 -95°; C18-O19-C20-F21 179°,0.000
2,O1-C2-N3-C4 0°; C2-N3-C4-C5 -171°; O1-C2-C14-C15 -152°; C17-C18-O19-C20 -177°; C18-O19-C20-F21 178°,0.021
3,O1-C2-N3-C4 1°; C2-N3-C4-C5 -171°; O1-C2-C14-C15 27°; C17-C18-O19-C20 178°; C18-O19-C20-F21 -178°,0.022
4,O1-C2-N3-C4 0°; C2-N3-C4-C5 175°; O1-C2-C14-C15 154°; C17-C18-O19-C20 3°; C18-O19-C20-F21 179°,0.025